**Computed geometry (isolated molecules, Å, at the energy minimum)**

27
C13H10N2O2
O -2.552 -4.493 -1.722
H 2.455 0.338 -0.985
C 0.185 -0.850 0.124
H -0.955 0.809 -0.626
N -2.686 -3.281 -1.809
C 0.555 0.867 1.874
H 2.501 2.743 -0.956
H 1.103 -2.695 0.721
C -1.818 -1.057 -1.217
C 0.572 2.197 1.900
C -0.653 -3.046 -0.451
C 1.969 2.202 -0.185
C 1.940 0.872 -0.196
O -3.588 -2.720 -2.412
H -0.593 -4.122 -0.419
C -1.688 -2.437 -1.139
C 1.286 3.031 0.870
N -0.407 4.696 -0.261
C 0.342 3.969 0.239
C -0.873 -0.269 -0.579
H 1.933 -0.635 1.294
H 2.034 3.652 1.373
H 0.059 2.735 2.687
H -2.641 -0.627 -1.765
C 1.211 0.033 0.813
H 0.023 0.330 2.650
C 0.285 -2.238 0.180

Structure: N#C[C@H]1C=C[C@@H](c2ccc([N+](=O)[O-])cc2)C=C1

15
C7H7N
H 0.957 -1.589 1.845
H -1.189 -0.931 -1.566
C -0.719 0.929 -0.642
C -0.545 1.299 0.625
C 0.331 -1.292 -0.117
N 1.323 -0.134 -3.214
C -0.305 -0.420 -1.169
C 0.087 0.435 1.668
H -1.176 1.605 -1.352
C 0.497 -0.904 1.145
C 0.607 -0.260 -2.314
H -0.603 0.307 2.507
H 0.957 0.946 2.090
H 0.657 -2.273 -0.436
H -0.878 2.283 0.931

Structure: N#CC1C=CCC=C1

22
C9H10N2O
C -0.691 -0.585 1.386
C 0.756 -1.443 -0.463
H -1.050 -2.387 0.382
H -0.549 0.297 -1.916
H 2.439 -0.081 -0.897
C 1.303 0.720 0.664
C -1.254 2.026 0.053
C -0.414 -1.515 0.473
C 0.123 0.657 1.586
O 0.416 -2.659 -2.507
N -1.608 2.064 -1.047
C -0.755 1.919 1.422
H -0.729 -0.624 -3.365
H 1.951 1.583 0.759
H 0.477 0.688 2.622
C 0.274 -1.607 -1.912
N -0.311 -0.517 -2.458
H -0.179 2.815 1.650
C 1.574 -0.204 -0.258
H -1.554 -0.712 2.030
H 1.387 -2.322 -0.310
H -1.605 1.884 2.104

Structure: N#CC[C@H]1C=C[C@@H](C(N)=O)C=C1

25
C11H13N
C 0.835 -0.462 -1.517
H -0.609 0.590 -2.664
C -1.105 -1.483 -2.681
H 0.375 -0.916 1.610
H -0.434 -1.742 -3.500
C -2.444 -1.271 -3.232
C -0.585 -0.233 -1.941
H -2.514 0.319 -1.018
H 2.294 -0.576 -0.023
C -1.058 0.165 0.479
H 2.355 -0.082 2.818
H 0.040 0.448 3.600
H -1.138 -2.329 -1.995
C 0.359 -0.071 0.909
H 0.417 2.228 3.547
H 1.547 -0.690 -2.302
H 2.752 1.694 2.755
H 0.911 2.046 1.103
C 0.604 1.247 3.139
H -1.762 0.421 1.262
C 1.998 0.927 2.668
C 0.893 1.125 1.672
C -1.476 0.114 -0.786
N -3.501 -1.067 -3.654
C 1.248 -0.403 -0.251

Structure: N#CC[C@H]1C=C[C@H](C2CC2)C=C1

28
C12H15N
C -3.006 0.190 0.279
H -4.454 -1.375 1.050
C 1.867 -0.617 -0.315
H -0.567 0.042 1.669
C -3.689 -1.195 0.298
N 5.512 -0.168 -0.890
C 2.152 0.764 -0.828
H -2.072 -2.764 0.012
H 2.633 -1.365 -0.483
H 3.635 2.333 -0.575
H -4.088 -1.451 -0.682
H -0.848 2.133 0.267
C 0.748 -0.947 0.330
C 1.032 1.720 -0.544
H 3.377 1.349 0.864
H 1.166 2.740 -0.885
H 0.618 -1.967 0.674
C -0.386 -0.002 0.586
C 3.460 1.316 -0.223
C -0.085 1.381 0.099
C -1.674 -0.527 -0.042
H 2.308 0.712 -1.911
H -2.076 -1.930 1.580
H -1.541 -0.606 -1.123
H -3.370 0.936 -0.422
C -2.297 -1.827 0.516
C 4.618 0.499 -0.583
H -2.973 0.625 1.280

Structure: N#CC[C@H]1C=C[C@H](C2CCC2)C=C1

23
C10H11NO
H 1.686 -1.709 0.694
O -0.185 3.539 -0.808
H 1.040 2.005 -1.599
C -1.183 0.602 -0.616
C -0.050 -3.790 0.977
C 1.038 3.577 -0.065
C -0.068 1.245 0.152
H 1.824 0.649 1.126
H -1.947 1.267 -0.999
C -1.254 -0.705 -0.862
H -0.487 1.745 1.033
C 0.968 0.254 0.591
H -1.792 -3.188 0.008
C 0.571 2.336 -0.677
H 0.144 -2.263 -1.226
N 0.697 -4.610 1.305
C -0.957 -2.730 0.539
H 0.914 3.712 1.003
C 0.896 -1.054 0.347
C -0.249 -1.703 -0.371
H -1.357 -2.225 1.418
H -2.085 -1.095 -1.440
H 1.835 4.142 -0.529

Structure: N#CC[C@H]1C=C[C@H]([C@@H]2CO2)C=C1